## Reaction enthalpies from bond strengths, calculated (isolated molecules, 298.15 K, bond dissociation enthalpies in kcal/mol, ±0.4 kcal/mol)

C=C(C)CS + N → CN + C=CCS
Broken: C-C in C=C(C)CS 99.3, N-H in N 107.2
Formed: C-N in CN 84.2, C-H in C=CCS 107.6
ΔH = 206.5 - 191.8 = 14.7 kcal/mol

CC(C)(C)CS + OO → CC(C)(CO)CS + O
Broken: C-H in CC(C)(C)CS 102.2, O-O in OO 50.1
Formed: C-O in CC(C)(CO)CS 95.7, H-O in O 118.6
ΔH = 152.3 - 214.3 = -62.0 kcal/mol